Enthalpies of homolysis (computed, gas phase, 298.15 K, ±0.6 kcal/mol):

COCC(=O)CO

bond: radicals formed, enthalpy of homolysis (kcal/mol)
C-O: [CH3] + [O]CC(=O)CO, 84.5
C-O: C[O] + [CH2]C(=O)CO, 78.2
C-C: [CH2]OC + O=[C]CO, 81.8
C-C: COC[C]=O + [CH2]O, 82.5
C-O: [CH2]C(=O)COC + [OH], 89.3
C-H: [CH2]OCC(=O)CO + [H], 97.1
C-H: CO[CH]C(=O)CO + [H], 83.9
C-H: COCC(=O)[CH]O + [H], 80.1
O-H: COCC(=O)C[O] + [H], 108.7

CC(=O)N=CC(=O)O

C-C: [CH3] + O=[C]N=CC(=O)O, 62.3
C-N: C[C]=O + [N]=CC(=O)O, 76.9
C-C: [CH]=NC(C)=O + O=[C]O, 88.9
C-O: CC(=O)N=C[C]=O + [OH], 101.7
C-H: [CH2]C(=O)N=CC(=O)O + [H], 96.9
C-H: CC(=O)N=[C]C(=O)O + [H], 99.2
O-H: CC(=O)N=CC([O])=O + [H], 112.4

C=COc1ccc([Si](C)(C)C)cc1OC(F)(F)F

C-O: [CH]=C + C[Si](C)(C)c1ccc([O])c(OC(F)(F)F)c1, 78.5
C-O: C=C[O] + C[Si](C)(C)c1cc[c]c(OC(F)(F)F)c1, 78.4
C-Si: C=COc1cc[c]cc1OC(F)(F)F + C[Si](C)C, 105.1
C-Si: C=COc1ccc([Si](C)C)cc1OC(F)(F)F + [CH3], 91.5
C-O: C=COc1[c]cc([Si](C)(C)C)cc1 + [O]C(F)(F)F, 109.8
C-O: C=COc1ccc([Si](C)(C)C)cc1[O] + F[C](F)F, 78.8
C-F: C=COc1ccc([Si](C)(C)C)cc1O[C](F)F + [F], 127.9
C-H: [CH]=COc1ccc([Si](C)(C)C)cc1OC(F)(F)F + [H], 114.1
C-H: C=[C]Oc1ccc([Si](C)(C)C)cc1OC(F)(F)F + [H], 109.1
C-H: C=COc1[c]cc([Si](C)(C)C)cc1OC(F)(F)F + [H], 112.8
C-H: C=COc1c[c]c([Si](C)(C)C)cc1OC(F)(F)F + [H], 111.2
C-H: [CH2][Si](C)(C)c1ccc(OC=C)c(OC(F)(F)F)c1 + [H], 101.4
C-H: C=COc1ccc([Si](C)(C)C)[c]c1OC(F)(F)F + [H], 112.2

COC(CC(C)=O)(OC)c1ccc(C)cc1

C-O: [CH3] + COC([O])(CC(C)=O)c1ccc(C)cc1, 84.7
C-O: C[O] + CO[C](CC(C)=O)c1ccc(C)cc1, 79.4
C-C: CO[C](OC)c1ccc(C)cc1 + [CH2]C(C)=O, 74.1
C-C: [CH2]C(OC)(OC)c1ccc(C)cc1 + C[C]=O, 84.5
C-C: COC(C[C]=O)(OC)c1ccc(C)cc1 + [CH3], 85.6
C-C: CO[C](CC(C)=O)OC + Cc1cc[c]cc1, 99.6
C-C: COC(CC(C)=O)(OC)c1cc[c]cc1 + [CH3], 103.5
C-H: [CH2]OC(CC(C)=O)(OC)c1ccc(C)cc1 + [H], 97.4
C-H: COC([CH]C(C)=O)(OC)c1ccc(C)cc1 + [H], 94.9
C-H: [CH2]C(=O)CC(OC)(OC)c1ccc(C)cc1 + [H], 95.5
C-H: COC(CC(C)=O)(OC)c1[c]cc(C)cc1 + [H], 113.0
C-H: COC(CC(C)=O)(OC)c1c[c]c(C)cc1 + [H], 112.5
C-H: [CH2]c1ccc(C(CC(C)=O)(OC)OC)cc1 + [H], 89.4

O=C(Nc1nn[nH]n1)Oc1ccc2[nH]cnc2c1O

C-N: O=[C]Oc1ccc2[nH]cnc2c1O + [NH]c1nn[nH]n1, 90.1
C-N: [NH]C(=O)Oc1ccc2[nH]cnc2c1O + [c]1nn[nH]n1, 118.2
C-O: O=[C]Nc1nn[nH]n1 + [O]c1ccc2[nH]cnc2c1O, 67.8
C-O: [O]C(=O)Nc1nn[nH]n1 + Oc1[c]ccc2[nH]cnc12, 101.6
C-O: O=C(Nc1nn[nH]n1)Oc1[c]c2nc[nH]c2cc1 + [OH], 116.2
N-H: O=C([N]c1nn[nH]n1)Oc1ccc2[nH]cnc2c1O + [H], 101.7
N-H: O=C(NC1=N[N]N=N1)Oc1ccc2[nH]cnc2c1O + [H], 101.7
C-H: O=C(Nc1nn[nH]n1)Oc1[c]cc2[nH]cnc2c1O + [H], 115.1
C-H: O=C(Nc1nn[nH]n1)Oc1c[c]c2[nH]cnc2c1O + [H], 115.0
N-H: O=C(Nc1nn[nH]n1)Oc1ccc2c(c1O)N=C[N]2 + [H], 96.6
C-H: O=C(Nc1nn[nH]n1)Oc1ccc2[nH][c]nc2c1O + [H], 116.1
O-H: [O]c1c(OC(=O)Nc2nn[nH]n2)ccc2[nH]cnc12 + [H], 87.0

CC(C)(C)CSCN

C-C: [CH3] + C[C](C)CSCN, 85.3
C-C: C[C](C)C + [CH2]SCN, 78.9
C-S: [CH2]C(C)(C)C + NC[S], 74.1
C-S: CC(C)(C)C[S] + [CH2]N, 66.8
C-N: [CH2]SCC(C)(C)C + [NH2], 79.4
C-H: [CH2]C(C)(C)CSCN + [H], 102.3
C-H: CC(C)(C)[CH]SCN + [H], 92.7
C-H: CC(C)(C)CS[CH]N + [H], 89.4
N-H: CC(C)(C)CSC[NH] + [H], 100.3

O=[N+]([O-])c1ccc(Cc2ccccc2)[nH]1

C-C: O=[N+]([O-])c1cc[c][nH]1 + [CH2]c1ccccc1, 100.3
C-C: [CH2]c1ccc([N+](=O)[O-])[nH]1 + [c]1ccccc1, 88.2
C-H: O=[N+]([O-])c1[c]cc(Cc2ccccc2)[nH]1 + [H], 121.3
C-H: O=[N+]([O-])c1c[c]c(Cc2ccccc2)[nH]1 + [H], 119.9
C-H: O=[N+]([O-])c1ccc([CH]c2ccccc2)[nH]1 + [H], 79.9
C-H: O=[N+]([O-])c1ccc(Cc2[c]cccc2)[nH]1 + [H], 112.8
C-H: O=[N+]([O-])c1ccc(Cc2c[c]ccc2)[nH]1 + [H], 112.8
C-H: O=[N+]([O-])c1ccc(Cc2cc[c]cc2)[nH]1 + [H], 113.2
N-H: O=[N+]([O-])C1=CC=C(Cc2ccccc2)[N]1 + [H], 96.7
C-N: O=[N+][O-] + [c]1ccc(Cc2ccccc2)[nH]1, 82.1

CC(=O)OCC(O)Cc1ccccc1

C-C: [CH3] + O=[C]OCC(O)Cc1ccccc1, 95.4
C-O: C[C]=O + [O]CC(O)Cc1ccccc1, 100.0
C-O: CC([O])=O + [CH2]C(O)Cc1ccccc1, 90.2
C-C: [CH2]OC(C)=O + O[CH]Cc1ccccc1, 87.4
C-O: CC(=O)OC[CH]Cc1ccccc1 + [OH], 96.5
C-C: CC(=O)OC[CH]O + [CH2]c1ccccc1, 71.7
C-C: [CH2]C(O)COC(C)=O + [c]1ccccc1, 104.6
C-H: [CH2]C(=O)OCC(O)Cc1ccccc1 + [H], 99.3
C-H: CC(=O)O[CH]C(O)Cc1ccccc1 + [H], 99.9
C-H: CC(=O)OC[C](O)Cc1ccccc1 + [H], 90.8
O-H: CC(=O)OCC([O])Cc1ccccc1 + [H], 107.6
C-H: CC(=O)OCC(O)[CH]c1ccccc1 + [H], 91.6
C-H: CC(=O)OCC(O)Cc1[c]cccc1 + [H], 112.5
C-H: CC(=O)OCC(O)Cc1c[c]ccc1 + [H], 112.7
C-H: CC(=O)OCC(O)Cc1cc[c]cc1 + [H], 112.9